**Isomers of C6H7F6NO (calculated, isolated molecules, 298.15 K, from a machine-learned potential, ±3 kJ/mol)**

isomer: ΔH relative to the lowest isomer listed (kJ/mol)
CO/C(CC(F)(F)F)=N/CC(F)(F)F: 62
FC(F)(F)[C@@H]1CN(C(F)(F)F)CCO1: 58
CN(CC(F)(F)F)C(=O)CC(F)(F)F: 0